**Bonds broken and formed, calculated (gas phase, 298.15 K, bond dissociation enthalpies in kJ/mol, machine-learned potential, ±3 kJ/mol)**

CS(=O)(=O)c1cccc(OCC#N)c1 + C → Cc1cccc(S(C)(=O)=O)c1 + N#CCO; broken C-O in CS(=O)(=O)c1cccc(OCC#N)c1 432.2, C-H in C 438.0; formed C-C in Cc1cccc(S(C)(=O)=O)c1 435.3, O-H in N#CCO 449.0; ΔH 870.2 - 884.3 = -14.1 kJ/mol

CS(=O)(=O)c1cccc(OCCO)c1 + CCl → CC(O)COc1cccc(S(C)(=O)=O)c1 + Cl; broken C-H in CS(=O)(=O)c1cccc(OCCO)c1 400.4, C-Cl in CCl 349.7; formed C-C in CC(O)COc1cccc(S(C)(=O)=O)c1 369.1, H-Cl in Cl 431.1; ΔH 750.1 - 800.2 = -50.1 kJ/mol